Calculated bond strengths (gas phase, 298.15 K, ±0.02 eV):

CSCNS(=O)(=O)CCl

| bond | radicals formed | bond dissociation enthalpy (eV) |
| --- | --- | --- |
| N-H | CSC[N]S(=O)(=O)CCl + [H] (hydrogen atom) | 4.438 |
| C-H | CSCNS(=O)(=O)[CH]Cl + [H] (hydrogen atom) | 4.237 |
| C-H | [CH2]SCNS(=O)(=O)CCl + [H] (hydrogen atom) | 4.146 |
| C-H | CS[CH]NS(=O)(=O)CCl + [H] (hydrogen atom) | 4.058 |
| C-N | [CH2]SC + [NH]S(=O)(=O)CCl | 3.618 |
| C-Cl | [CH2]S(=O)(=O)NCSC + [Cl] (chlorine atom) | 3.539 |
| N-S | CSC[NH] + O=[S](=O)CCl | 3.311 |
| C-S | [CH3] (methyl radical) + O=S(=O)(CCl)NC[S] | 3.293 |
| C-S | C[S] + [CH2]NS(=O)(=O)CCl | 2.980 |
| C-S | CSCN[S](=O)=O + [CH2]Cl | 2.969 |

CSCNS(=O)(=O)CF

| bond | radicals formed | bond dissociation enthalpy (eV) |
| --- | --- | --- |
| C-F | [CH2]S(=O)(=O)NCSC + [F] (fluorine atom) | 4.717 |
| N-H | CSC[N]S(=O)(=O)CF + [H] (hydrogen atom) | 4.459 |
| C-H | CSCNS(=O)(=O)[CH]F + [H] (hydrogen atom) | 4.375 |
| C-H | [CH2]SCNS(=O)(=O)CF + [H] (hydrogen atom) | 4.130 |
| C-H | CS[CH]NS(=O)(=O)CF + [H] (hydrogen atom) | 3.996 |
| C-N | [CH2]SC + [NH]S(=O)(=O)CF | 3.682 |
| N-S | CSC[NH] + O=[S](=O)CF | 3.303 |
| C-S | [CH3] (methyl radical) + O=S(=O)(CF)NC[S] | 3.283 |
| C-S | CSCN[S](=O)=O + [CH2]F | 3.070 |
| C-S | C[S] + [CH2]NS(=O)(=O)CF | 2.998 |